## Reaction enthalpies from bond strengths (computed, gas phase, 298.15 K, bond dissociation enthalpies in kcal/mol, from a machine-learned potential, ±0.5 kcal/mol)

CC(C)(C)CCN=[N+]=[N-] + chloromethane, CCl → methyl azide, CN=[N+]=[N-] + CC(C)(C)CCCl; broken N-C in CC(C)(C)CCN=[N+]=[N-] 71.7, C-Cl in chloromethane, CCl 83.6; formed N-C in methyl azide, CN=[N+]=[N-] 71.0, C-Cl in CC(C)(C)CCCl 84.2; ΔH 155.3 - 155.2 = 0.1 kcal/mol